## Bond lengths and angles (computed, gas phase, atoms numbered as in the SMILES, hydrogens last)

### C[C@H](C#N)C(F)F

bond,length (Å)
C1-C2,1.528
C2-C3,1.466
C3#N4,1.156
C2-C5,1.522
C5-F6,1.356
C5-F7,1.352

angle,value (degrees)
C1-C2-C3,111.6
C1-C2-C5,112.0
C3-C2-C5,109.2
C2-C3-N4,179.9
C2-C5-F6,108.7
C2-C5-F7,110.4
F6-C5-F7,107.4

### C=CO[C@H](/C=C/N(C)C)c1ccc([N+](=O)[O-])cc1

bond,length (Å)
C1=C2,1.334
C2-O3,1.357
O3-C4,1.429
C4-C5,1.492
C5=C6,1.343
C6-N7,1.377
N7-C8,1.450
N7-C9,1.445
C4-C10,1.515
C10:C11,1.394
C11:C12,1.387
C12:C13,1.387
C13-N14,1.467
N14=O15,1.223
N14-O16,1.222
C13:C17,1.386
C17:C18,1.388
C18:C10,1.393

angle,value (degrees)
C1-C2-O3,128.3
C2-O3-C4,116.7
O3-C4-C5,107.7
O3-C4-C10,111.3
C5-C4-C10,110.5
C4-C5-C6,121.2
C5-C6-N7,127.1
C6-N7-C8,116.0
C6-N7-C9,116.9
C8-N7-C9,114.6
C4-C10-C11,119.5
C4-C10-C18,120.9
C11-C10-C18,119.5
C10-C11-C12,120.8

### C=CO[C@H](/C=C\N(C)C)c1ccc([N+](=O)[O-])cc1

bond,length (Å)
C1=C2,1.333
C2-O3,1.359
O3-C4,1.430
C4-C5,1.495
C5=C6,1.340
C6-N7,1.401
N7-C8,1.459
N7-C9,1.452
C4-C10,1.513
C10:C11,1.392
C11:C12,1.389
C12:C13,1.386
C13-N14,1.468
N14=O15,1.222
N14-O16,1.223
C13:C17,1.387
C17:C18,1.387
C18:C10,1.394

angle,value (degrees)
C1-C2-O3,128.2
C2-O3-C4,116.6
O3-C4-C5,108.5
O3-C4-C10,111.8
C5-C4-C10,109.9
C4-C5-C6,123.9
C5-C6-N7,125.9
C6-N7-C8,115.7
C6-N7-C9,113.0
C8-N7-C9,111.1
C4-C10-C11,121.3
C4-C10-C18,119.0
C11-C10-C18,119.7
C10-C11-C12,120.4